**Calculated conformers (gas phase, atoms numbered as in the SMILES, hydrogens last, ±0.1 kcal/mol)**

OCCc1ccc(C(F)(F)F)s1:

conformer	shape	relative energy (kcal/mol)
1	H13-O1-C2-C3 61°; O1-C2-C3-C4 -62°; C2-C3-C4-C5 92°; C6-C7-C8-F9 1°	0.00
2	H13-O1-C2-C3 180°; O1-C2-C3-C4 180°; C2-C3-C4-C5 -105°; C6-C7-C8-F9 5°	1.14
3	H13-O1-C2-C3 -173°; O1-C2-C3-C4 67°; C2-C3-C4-C5 -78°; C6-C7-C8-F9 121°	1.22
4	H13-O1-C2-C3 -69°; O1-C2-C3-C4 -177°; C2-C3-C4-C5 -93°; C6-C7-C8-F9 -119°	1.54
5	H13-O1-C2-C3 74°; O1-C2-C3-C4 66°; C2-C3-C4-C5 -68°; C6-C7-C8-F9 120°	2.01

C=C[C@H](CN)C[C@@H](Cl)C=C:

conformer	shape	relative energy (kcal/mol)
1	C1-C2-C3-C4 -113°; C2-C3-C4-N5 63°; C3-C4-N5-H17 -60°; C2-C3-C6-C7 -176°; C3-C6-C7-Cl8 59°	0.00
2	C1-C2-C3-C4 -113°; C2-C3-C4-N5 -68°; C3-C4-N5-H17 71°; C2-C3-C6-C7 174°; C3-C6-C7-Cl8 58°	0.18
3	C1-C2-C3-C4 -114°; C2-C3-C4-N5 -69°; C3-C4-N5-H17 71°; C2-C3-C6-C7 173°; C3-C6-C7-Cl8 57°	0.43
4	C1-C2-C3-C4 -113°; C2-C3-C4-N5 62°; C3-C4-N5-H17 -61°; C2-C3-C6-C7 -178°; C3-C6-C7-Cl8 59°	0.75
5	C1-C2-C3-C4 114°; C2-C3-C4-N5 62°; C3-C4-N5-H17 74°; C2-C3-C6-C7 -70°; C3-C6-C7-Cl8 174°	0.87

O=C1[C@H](CO)CC[C@H]1B(O)O:

conformer	shape	relative energy (kcal/mol)
1	C2-C3-C4-O5 67°; C3-C4-O5-H15 -43°; C7-C8-B9-O10 -22°; C8-B9-O10-H21 -178°; C8-B9-O11-H22 -5°; hydrogen bond O5-H···O1 2.18 Å; hydrogen bond O11-H···O1 2.13 Å	0.00
2	C2-C3-C4-O5 176°; C3-C4-O5-H15 67°; C7-C8-B9-O10 158°; C8-B9-O10-H21 -5°; C8-B9-O11-H22 -179°; hydrogen bond O10-H···O1 2.07 Å	1.87
3	C2-C3-C4-O5 -61°; C3-C4-O5-H15 -76°; C7-C8-B9-O10 -22°; C8-B9-O10-H21 -178°; C8-B9-O11-H22 -6°; hydrogen bond O11-H···O1 2.05 Å	1.90
4	C2-C3-C4-O5 -62°; C3-C4-O5-H15 173°; C7-C8-B9-O10 158°; C8-B9-O10-H21 -4°; C8-B9-O11-H22 1°; hydrogen bond O10-H···O1 2.06 Å	3.57

O=C1[C@H](CO)CC[C@@H]1B(O)O:

conformer	shape	relative energy (kcal/mol)
1	C2-C3-C4-O5 -65°; C3-C4-O5-H15 156°; C7-C8-B9-O10 -158°; C8-B9-O10-H21 7°; C8-B9-O11-H22 179°; hydrogen bond O10-H···O1 2.07 Å	0.00
2	C2-C3-C4-O5 -61°; C3-C4-O5-H15 170°; C7-C8-B9-O10 -152°; C8-B9-O10-H21 6°; C8-B9-O11-H22 -3°; hydrogen bond O10-H···O1 1.97 Å	2.56
3	C2-C3-C4-O5 -64°; C3-C4-O5-H15 159°; C7-C8-B9-O10 94°; C8-B9-O10-H21 5°; C8-B9-O11-H22 -4°; hydrogen bond O11-H···O5 1.86 Å	2.66
4	C2-C3-C4-O5 177°; C3-C4-O5-H15 -179°; C7-C8-B9-O10 -156°; C8-B9-O10-H21 5°; C8-B9-O11-H22 -1°; hydrogen bond O10-H···O1 2.02 Å	3.22
5	C2-C3-C4-O5 -179°; C3-C4-O5-H15 -180°; C7-C8-B9-O10 -47°; C8-B9-O10-H21 -178°; C8-B9-O11-H22 177°	8.16

O=C(CCO)O/N=C\C(F)F:

conformer	shape	relative energy (kcal/mol)
1	O1-C2-C3-C4 0°; C2-C3-C4-O5 -63°; C3-C4-O5-H16 70°; O1-C2-O6-N7 -179°; C2-O6-N7-C8 -178°; hydrogen bond O5-H···O1 2.22 Å	0.00
2	O1-C2-C3-C4 -4°; C2-C3-C4-O5 63°; C3-C4-O5-H16 -68°; O1-C2-O6-N7 -2°; C2-O6-N7-C8 -179°; hydrogen bond O5-H···O1 2.21 Å	0.17
3	O1-C2-C3-C4 -4°; C2-C3-C4-O5 64°; C3-C4-O5-H16 -68°; O1-C2-O6-N7 -1°; C2-O6-N7-C8 -180°; hydrogen bond O5-H···O1 2.22 Å	0.22
4	O1-C2-C3-C4 1°; C2-C3-C4-O5 -180°; C3-C4-O5-H16 -180°; O1-C2-O6-N7 0°; C2-O6-N7-C8 179°	2.56
5	O1-C2-C3-C4 -1°; C2-C3-C4-O5 -176°; C3-C4-O5-H16 -73°; O1-C2-O6-N7 -3°; C2-O6-N7-C8 173°	3.25

CCC[C@H]1C[C@H]([C@H](O)c2cccnc2)CN[C@H](NN)[C@@H]1C:

conformer	shape	relative energy (kcal/mol)
1	C1-C2-C3-C4 174°; C2-C3-C4-C5 54°; C5-C6-C7-O8 66°; C6-C7-O8-H34 -178°; C6-C7-C9-C10 -96°; hydrogen bond N19-H···N16 2.26 Å	0.00
2	C1-C2-C3-C4 78°; C2-C3-C4-C5 81°; C5-C6-C7-O8 168°; C6-C7-O8-H34 -178°; C6-C7-C9-C10 -131°	0.07
3	C1-C2-C3-C4 -179°; C2-C3-C4-C5 -61°; C5-C6-C7-O8 -180°; C6-C7-O8-H34 -177°; C6-C7-C9-C10 -108°	1.83
4	C1-C2-C3-C4 180°; C2-C3-C4-C5 154°; C5-C6-C7-O8 173°; C6-C7-O8-H34 177°; C6-C7-C9-C10 72°	2.55
5	C1-C2-C3-C4 60°; C2-C3-C4-C5 53°; C5-C6-C7-O8 67°; C6-C7-O8-H34 55°; C6-C7-C9-C10 -92°	2.76